Electron affinities of radicals, computed (isolated molecules, 298.15 K, machine-learned potential, ±2 kJ/mol):

radical             anion                electron affinity (kJ/mol)
CCCC#CC[N]C(C)=O    CCCC#CC[N-]C(C)=O    275.4
[CH2]C(=O)NCC#CCCC  [CH2-]C(=O)NCC#CCCC  157.1